Calculated conformers (isolated molecules, atoms numbered as in the SMILES, hydrogens last, machine-learned potential, ±0.4 kJ/mol):

CC(C)[C@@H]1O[C@H]1[C@@H]1CO1

conformer	shape	ΔE (kJ/mol)
1	C1-C2-C4-O5 163°; O5-C6-C7-C8 -114°	0.00
2	C1-C2-C4-O5 44°; O5-C6-C7-C8 -112°	2.85
3	C1-C2-C4-O5 51°; O5-C6-C7-C8 -112°	3.31

CC(C)[C@@H]1O[C@H]1[C@H]1CO1

conformer	shape	ΔE (kJ/mol)
1	C1-C2-C4-O5 163°; O5-C6-C7-C8 -23°	0.00
2	C1-C2-C4-O5 -74°; O5-C6-C7-C8 94°	7.66
3	C1-C2-C4-O5 45°; O5-C6-C7-C8 97°	10.84
4	C1-C2-C4-O5 51°; O5-C6-C7-C8 93°	11.62
5	C1-C2-C4-O5 171°; O5-C6-C7-C8 43°	11.65